Isomers, computed (isolated molecules, 298.15 K)

C16H14N2O5 (±4 kJ/mol):

isomer: enthalpy above the lowest of these (kJ/mol)
- CCOc1cc2c(C=O)c(C)oc2cc1NC(=O)c1ncco1: 221.7
- CC(=O)Nc1ccc(O)c(C(=O)O)c1C(=O)Nc1ccccc1: 0.0

C18H13BrN2O3 (±1.4 kJ/mol):

- C#C[C@@](O)(COc1cc(/C=C\Br)c2ccccc2n1)c1ncco1: 1.8
- C#C[C@@](O)(COc1cc(/C=C/Br)c2ccccc2n1)c1ncco1: 0.0

C5H7FO2S (±0.8 kJ/mol):

- CS[C@@H]1C(=O)OC[C@@H]1F: 7.7
- CS[C@@H]1C(=O)OC[C@H]1F: 0.0

C7H12NP (±0.8 kJ/mol):

- CP(C)[C@@H]1CC[C@@H]1C#N: 2.9
- CP(C)[C@@H]1CC[C@H]1C#N: 0.0